**Calculated conformers (gas phase, atoms numbered as in the SMILES, hydrogens last, from a machine-learned potential, ±0.1 kcal/mol)**

**COOC(=O)COC(C)=O**

conformer: shape, relative energy (kcal/mol)
1: C1-O2-O3-C4 91°; O2-O3-C4-O5 -6°; O3-C4-C6-O7 163°; C4-C6-O7-C8 -68°; C6-O7-C8-C9 176°, 0.00
2: C1-O2-O3-C4 89°; O2-O3-C4-O5 0°; O3-C4-C6-O7 20°; C4-C6-O7-C8 66°; C6-O7-C8-C9 -179°, 0.85
3: C1-O2-O3-C4 91°; O2-O3-C4-O5 -6°; O3-C4-C6-O7 179°; C4-C6-O7-C8 75°; C6-O7-C8-C9 -174°, 0.90
4: C1-O2-O3-C4 112°; O2-O3-C4-O5 179°; O3-C4-C6-O7 -177°; C4-C6-O7-C8 74°; C6-O7-C8-C9 -173°, 1.25
5: C1-O2-O3-C4 -144°; O2-O3-C4-O5 -180°; O3-C4-C6-O7 180°; C4-C6-O7-C8 76°; C6-O7-C8-C9 -173°, 1.95

**COCOC(=O)COOC**

1: C1-O2-C3-O4 -71°; O2-C3-O4-C5 -175°; C3-O4-C5-O6 -1°; O4-C5-C7-O8 170°; C5-C7-O8-O9 -71°, 0.00
2: C1-O2-C3-O4 71°; O2-C3-O4-C5 178°; C3-O4-C5-O6 1°; O4-C5-C7-O8 21°; C5-C7-O8-O9 68°, 0.39
3: C1-O2-C3-O4 75°; O2-C3-O4-C5 -171°; C3-O4-C5-O6 -1°; O4-C5-C7-O8 -10°; C5-C7-O8-O9 -70°, 0.77
4: C1-O2-C3-O4 65°; O2-C3-O4-C5 82°; C3-O4-C5-O6 9°; O4-C5-C7-O8 27°; C5-C7-O8-O9 63°, 0.84
5: C1-O2-C3-O4 -68°; O2-C3-O4-C5 -169°; C3-O4-C5-O6 1°; O4-C5-C7-O8 30°; C5-C7-O8-O9 67°, 0.95